Reaction energies, computed (gas phase, 298.15 K, ±0.6 kcal/mol)

reaction,type,ΔH (kcal/mol),ΔG (kcal/mol)
ClC12CCCNC1OC2 + hydrogen chloride (Cl) -> C1CNC2OCC2C1 + chlorine (ClCl),reverse of the chlorination of a saturated carbon,34.9,34.0
ClC12CCCNC1OCC2 + hydrogen chloride (Cl) -> C1CNC2OCCC2C1 + chlorine (ClCl),reverse of the chlorination of a saturated carbon,31.3,30.6
O=S1COC2NCCCC21 + water (O) -> C1CNC2OCSC2C1 + hydrogen peroxide (OO),reverse of the oxidation of the sulfur atom with hydrogen peroxide,47.0,45.6
ClC12NCCCC1SCS2 + hydrogen chloride (Cl) -> C1CNC2SCSC2C1 + chlorine (ClCl),reverse of the chlorination of a saturated carbon,33.6,32.9
ClC1CCOCCCN1 + hydrogen chloride (Cl) -> C1CNCCCOC1 + chlorine (ClCl),reverse of the chlorination of a saturated carbon,35.0,34.8
ClC1CCSCCCN1 + hydrogen chloride (Cl) -> C1CNCCCSC1 + chlorine (ClCl),reverse of the chlorination of a saturated carbon,35.4,34.9
ClC1CCOCCN1 + hydrogen chloride (Cl) -> C1CNCCOC1 + chlorine (ClCl),reverse of the chlorination of a saturated carbon,36.3,35.8
ClC1NCCCN1 + hydrogen chloride (Cl) -> C1CNCNC1 + chlorine (ClCl),reverse of the chlorination of a saturated carbon,39.5,39.4
ClC1CCOCN1 + hydrogen chloride (Cl) -> C1CNCOC1 + chlorine (ClCl),reverse of the chlorination of a saturated carbon,31.6,31.1
ClC1CCNCS1 + hydrogen chloride (Cl) -> C1CNCSC1 + chlorine (ClCl),reverse of the chlorination of a saturated carbon,29.8,29.2
ClC1CNc2nnoc2C1 + hydrogen chloride (Cl) -> C1CNc2nnoc2C1 + chlorine (ClCl),reverse of the chlorination of a saturated carbon,29.1,28.6
ClC1CCNc2nonc21 + hydrogen chloride (Cl) -> C1CNc2nonc2C1 + chlorine (ClCl),reverse of the chlorination of a saturated carbon,27.8,27.3